# Bonds broken and formed (calculated, gas phase, 298.15 K, bond dissociation enthalpies in kJ/mol, ±1.9 kJ/mol)

CC(CO)P(C)C + ammonia, N -> methylamine, CN + CPC(C)CO; broken C-P in CC(CO)P(C)C 312.9, N-H in ammonia, N 448.6; formed C-N in methylamine, CN 352.4, P-H in CPC(C)CO 338.6; ΔH 761.5 - 691.0 = 70.5 kJ/mol